## Bond lengths and angles, computed (gas phase, atoms numbered as in the SMILES, hydrogens last)

### O=C(OC[SiH3])OCC1CC1

bond: length (Å)
- O1=C2: 1.203
- C2-O3: 1.337
- O3-C4: 1.441
- C4-Si5: 1.881
- C2-O6: 1.329
- O6-C7: 1.443
- C7-C8: 1.493
- C8-C9: 1.504
- C9-C10: 1.502
- C10-C8: 1.503

angle: value (degrees)
- O1-C2-O3: 125.3
- O1-C2-O6: 127.0
- O3-C2-O6: 107.7
- C2-O3-C4: 114.3
- O3-C4-Si5: 107.3
- C2-O6-C7: 115.6
- O6-C7-C8: 111.2
- C7-C8-C9: 117.8
- C7-C8-C10: 119.4
- C9-C8-C10: 60.0
- C8-C9-C10: 60.0
- C9-C10-C8: 60.1

### O=C(OC[SiH3])OC[C@@H]1CO1

bond: length (Å)
- O1=C2: 1.202
- C2-O3: 1.333
- O3-C4: 1.442
- C4-Si5: 1.882
- C2-O6: 1.334
- O6-C7: 1.436
- C7-C8: 1.500
- C8-C9: 1.460
- C9-O10: 1.434
- O10-C8: 1.425

angle: value (degrees)
- O1-C2-O3: 125.8
- O1-C2-O6: 126.5
- O3-C2-O6: 107.7
- C2-O3-C4: 114.2
- O3-C4-Si5: 107.5
- C2-O6-C7: 115.0
- O6-C7-C8: 110.6
- C7-C8-C9: 120.6
- C7-C8-O10: 114.1
- C9-C8-O10: 59.6
- C8-C9-O10: 59.0
- C9-O10-C8: 61.4

### O=C(OC[SiH3])OCS

bond: length (Å)
- O1=C2: 1.205
- C2-O3: 1.327
- O3-C4: 1.448
- C4-Si5: 1.889
- C2-O6: 1.336
- O6-C7: 1.429
- C7-S8: 1.797

angle: value (degrees)
- O1-C2-O3: 126.4
- O1-C2-O6: 125.6
- O3-C2-O6: 108.0
- C2-O3-C4: 114.7
- O3-C4-Si5: 111.2
- C2-O6-C7: 114.0
- O6-C7-S8: 114.1

### O=C(OC[SiH3])OC[N+](=O)[O-]

bond: length (Å)
- O1=C2: 1.197
- C2-O3: 1.321
- O3-C4: 1.447
- C4-Si5: 1.884
- C2-O6: 1.356
- O6-C7: 1.384
- C7-N8: 1.513
- N8=O9: 1.219
- N8-O10: 1.213

angle: value (degrees)
- O1-C2-O3: 127.6
- O1-C2-O6: 125.0
- O3-C2-O6: 107.4
- C2-O3-C4: 114.1
- O3-C4-Si5: 107.7
- C2-O6-C7: 113.9
- O6-C7-N8: 111.1
- C7-N8-O9: 114.2
- C7-N8-O10: 118.8
- O9-N8-O10: 127.0

### O=C(OC[SiH3])OCc1ccc(Cl)cc1

bond: length (Å)
- O1=C2: 1.203
- C2-O3: 1.334
- O3-C4: 1.442
- C4-Si5: 1.882
- C2-O6: 1.332
- O6-C7: 1.444
- C7-C8: 1.499
- C8:C9: 1.394
- C9:C10: 1.388
- C10:C11: 1.389
- C11-Cl12: 1.731
- C11:C13: 1.388
- C13:C14: 1.390
- C14:C8: 1.393

angle: value (degrees)
- O1-C2-O3: 125.8
- O1-C2-O6: 126.4
- O3-C2-O6: 107.8
- C2-O3-C4: 114.3
- O3-C4-Si5: 107.1
- C2-O6-C7: 114.7
- O6-C7-C8: 111.5
- C7-C8-C9: 119.9
- C7-C8-C14: 120.9
- C9-C8-C14: 119.2
- C8-C9-C10: 120.9
- C9-C10-C11: 118.9
- C10-C11-Cl12: 119.3
- C10-C11-C13: 121.3

### O=C(OC[SiH3])OCc1ccco1

bond: length (Å)
- O1=C2: 1.203
- C2-O3: 1.334
- O3-C4: 1.442
- C4-Si5: 1.882
- C2-O6: 1.332
- O6-C7: 1.444
- C7-C8: 1.478
- C8:C9: 1.358
- C9:C10: 1.430
- C10:C11: 1.355
- C11:O12: 1.357
- O12:C8: 1.365

angle: value (degrees)
- O1-C2-O3: 125.8
- O1-C2-O6: 126.3
- O3-C2-O6: 107.8
- C2-O3-C4: 114.3
- O3-C4-Si5: 107.2
- C2-O6-C7: 114.1
- O6-C7-C8: 112.0
- C7-C8-C9: 133.3
- C7-C8-O12: 116.4
- C9-C8-O12: 110.2
- C8-C9-C10: 106.3
- C9-C10-C11: 106.0
- C10-C11-O12: 110.8
- C11-O12-C8: 106.7